Computed positions (Å) and forces (kJ/mol/Å, ±0.9), distorted molecules. Atoms in the order of the SMILES, hydrogens last

N=C(CCN)OCCC(=O)O

Energy above the relaxed shape: 235.3 kJ/mol

atom  x (Å)   y (Å)   z (Å)   Fx (kJ/mol/Å)  Fy (kJ/mol/Å)  Fz (kJ/mol/Å)
N1    0.842   -0.736  -1.886  -28.3          399.4          286.2
C2    1.193   -0.293  -0.682  -415.1         124.0          -676.2
C3    1.810   -1.026  0.343   332.9          358.7          70.5
C4    1.003   -1.053  1.544   208.9          -55.7          391.3
N5    -0.332  -1.534  1.324   45.1           -20.2          -74.6
O6    0.689   0.943   -0.385  149.9          -53.1          219.8
C7    -0.090  1.710   -1.254  -252.4         83.1           360.9
C8    -1.558  1.292   -1.204  166.3          -365.7         269.1
C9    -2.104  1.555   0.185   -89.5          91.0           6.3
O10   -2.789  2.484   0.449   -137.1         304.8          -96.2
O11   -1.953  0.780   1.225   222.8          -375.5         -26.0
H12   1.228   -1.552  -2.187  134.1          -289.1         -35.3
H13   2.798   -0.447  0.534   -129.4         -95.3          20.9
H14   2.108   -1.889  -0.106  54.4           -281.2         -55.1
H15   1.717   -1.789  2.229   -203.5         166.5          -79.2
H16   0.969   -0.018  2.030   5.3            -148.9         -60.3
H17   -0.677  -1.754  2.231   -72.9          -46.4          48.2
H18   -0.229  -2.384  0.773   -53.8          1.1            27.3
H19   -0.102  2.782   -0.940  50.6           -83.2          39.9
H20   0.289   1.723   -2.153  176.2          -46.5          -479.0
H21   -2.089  1.852   -1.888  -135.1         69.8           -138.1
H22   -1.639  0.132   -1.240  11.9           182.9          -100.7
H23   -1.444  -0.048  0.951   -41.1          79.3           80.4

Bond to hydrogen, length, relaxed length, force on H away from its neighbour:
N1–H12 0.952 1.013 313.5
C3–H13 1.161 1.090 -154.2
C3–H14 1.017 1.090 278.8
C4–H15 1.233 1.092 -261.2
C4–H16 1.144 1.089 -160.5
N5–H17 0.995 1.013 79.5
N5–H18 1.018 1.014 -21.1
C7–H19 1.117 1.086 -69.2
C7–H20 0.976 1.087 509.2
C8–H21 1.031 1.087 199.1
C8–H22 1.163 1.089 -180.1
O11–H23 1.010 0.981 -107.6

C=C[C@@H](S/C=C\Br)C(=O)O

Energy above the relaxed shape: 245.8 kJ/mol

atom  x (Å)   y (Å)   z (Å)   Fx (kJ/mol/Å)  Fy (kJ/mol/Å)  Fz (kJ/mol/Å)
C1    -1.446  -2.051  1.111   -591.5         -946.7         345.3
C2    -1.305  -1.077  0.431   685.9          827.2          176.3
C3    -0.207  -0.037  0.969   -92.0          -84.2          -67.2
S4    1.452   -0.227  0.200   -23.4          29.4           -95.2
C5    1.094   0.231   -1.471  210.8          -102.5         -201.2
C6    1.883   0.001   -2.595  51.2           -70.0          566.1
Br7   3.674   -0.691  -2.299  -72.1          8.5            -11.0
C8    -0.671  1.361   0.859   101.3          340.3          -205.4
O9    -1.179  1.878   -0.159  49.7           -148.6         271.0
O10   -0.138  2.170   1.878   -183.3         11.6           -122.5
H11   -2.312  -2.749  0.786   168.4          52.8           46.4
H12   -1.260  -2.123  2.125   116.9          -31.2          158.0
H13   -1.541  -0.759  -0.419  -263.3         153.0          -681.9
H14   0.079   -0.191  1.987   -17.1          -45.4          76.3
H15   0.185   0.735   -1.617  -118.1         51.7           -15.3
H16   1.785   0.238   -3.571  -87.7          90.1           -254.7
H17   -0.499  3.086   1.699   64.3           -136.0         14.5

Bond to hydrogen, length, relaxed length, force on H away from its neighbour:
C1–H11 1.159 1.079 -170.7
C1–H12 1.033 1.082 178.2
C2–H13 0.938 1.082 736.3
C3–H14 1.069 1.089 74.7
C5–H15 1.050 1.083 129.2
C6–H16 1.009 1.077 276.0
O10–H17 1.001 0.966 -150.3

C#CCCN(C=O)CC1CC1

Energy above the relaxed shape: 1039.1 kJ/mol

atom  x (Å)   y (Å)   z (Å)   Fx (kJ/mol/Å)  Fy (kJ/mol/Å)  Fz (kJ/mol/Å)
C1    2.311   -2.153  1.033   -640.0         374.6          -1670.2
C2    1.912   -1.791  -0.212  94.0           -348.1         820.1
C3    1.108   -1.730  -1.501  686.4          716.5          528.1
C4    0.074   -0.775  -1.494  -291.4         487.3          -192.1
N5    0.419   0.670   -0.966  -22.9          -129.8         -178.2
C6    0.943   1.639   -1.870  -162.3         -1327.0        -606.0
O7    1.214   1.156   -3.075  -79.5          326.3          428.5
C8    0.088   0.948   0.520   -264.7         888.0          -984.2
C9    -1.394  0.969   0.663   601.7          1272.0         -711.1
C10   -1.950  0.024   1.205   -874.4         -2205.7        398.1
C11   -1.695  0.907   2.124   33.3           841.8          662.9
H12   2.662   -2.285  1.862   384.9          -123.3         844.0
H13   1.935   -1.375  -2.020  109.5          75.7           -227.5
H14   0.828   -2.496  -1.898  -283.7         -897.9         -357.4
H15   -0.643  -1.163  -0.826  -135.8         11.8           74.2
H16   -0.423  -0.660  -2.589  121.6          -17.1          248.6
H17   1.112   2.441   -1.425  162.3          750.8          293.1
H18   0.613   0.318   0.887   523.0          -785.6         567.4
H19   0.850   1.836   0.377   -224.6         -23.8          209.4
H20   -2.064  1.716   -0.009  208.9          -160.6         145.1
H21   -1.550  -1.168  1.558   13.1           294.8          -168.8
H22   -2.982  -0.404  1.165   42.7           128.4          -92.4
H23   -2.509  1.683   2.329   124.7          -127.3         45.1
H24   -0.792  0.941   2.797   -127.0         -22.1          -76.9

Bond to hydrogen, length, relaxed length, force on H away from its neighbour:
C1–H12 0.910 1.061 935.4
C3–H13 1.039 1.090 226.7
C3–H14 0.907 1.090 1002.3
C4–H15 1.054 1.087 135.1
C4–H16 1.208 1.089 -277.0
C6–H17 0.933 1.100 814.9
C8–H18 0.898 1.092 1088.2
C8–H19 1.179 1.091 -188.5
C9–H20 1.208 1.083 -296.0
C10–H21 1.306 1.080 -310.7
C10–H22 1.118 1.079 -85.3
C11–H23 1.143 1.078 -167.1
C11–H24 1.127 1.080 -148.4